Bond dissociation enthalpies, calculated (isolated molecules, 298.15 K, some bonds left out, ±1.9 kJ/mol):

CN(C)C(=O)CCF

bond	radicals formed	bond dissociation enthalpy (kJ/mol)
C-N	methyl radical, [CH3] + C[N]C(=O)CCF	374
C-N	C[N]C + O=[C]CCF	384
C-C	CN(C)[C]=O + [CH2]CF	360
C-C	[CH2]C(=O)N(C)C + [CH2]F	373
C-F	[CH2]CC(=O)N(C)C + fluorine atom, [F]	474
C-H	[CH2]N(C)C(=O)CCF + hydrogen atom, [H]	391
C-H	CN(C)C(=O)[CH]CF + hydrogen atom, [H]	403
C-H	CN(C)C(=O)C[CH]F + hydrogen atom, [H]	422

CCC(C)C(=O)OO

bond	radicals formed	bond dissociation enthalpy (kJ/mol)
C-C	methyl radical, [CH3] + [CH2]C(C)C(=O)OO	381
C-C	ethyl radical, [CH2]C + C[CH]C(=O)OO	345
C-C	CC[CH]C(=O)OO + methyl radical, [CH3]	351
C-O	CCC(C)[C]=O + [O]O	349
O-O	CCC(C)C([O])=O + hydroxyl radical, [OH]	195
C-H	[CH2]CC(C)C(=O)OO + hydrogen atom, [H]	427
C-H	C[CH]C(C)C(=O)OO + hydrogen atom, [H]	416
C-H	CC[C](C)C(=O)OO + hydrogen atom, [H]	381
C-H	[CH2]C(CC)C(=O)OO + hydrogen atom, [H]	429
O-H	CCC(C)C(=O)O[O] + hydrogen atom, [H]	408

CC#CNCC(=O)O

bond	radicals formed	bond dissociation enthalpy (kJ/mol)
C-C	methyl radical, [CH3] + [C]#CNCC(=O)O	448
C-N	[C]#CC + [NH]CC(=O)O	481
C-N	CC#C[NH] + [CH2]C(=O)O	263
C-C	[CH2]NC#CC + O=[C]O	357
C-O	CC#CNC[C]=O + hydroxyl radical, [OH]	457
C-H	[CH2]C#CNCC(=O)O + hydrogen atom, [H]	371
N-H	CC#C[N]CC(=O)O + hydrogen atom, [H]	350
C-H	CC#CN[CH]C(=O)O + hydrogen atom, [H]	334

CN=CCS(C)=O

bond	radicals formed	bond dissociation enthalpy (kJ/mol)
C-N	methyl radical, [CH3] + CS(=O)CC=[N]	313
C-C	[CH]=NC + [CH2]S(C)=O	376
C-S	[CH2]C=NC + C[S]=O	179
C-S	CN=CC[S]=O + methyl radical, [CH3]	230
C-H	[CH2]N=CCS(C)=O + hydrogen atom, [H]	368
C-H	CN=[C]CS(C)=O + hydrogen atom, [H]	403
C-H	CN=C[CH]S(C)=O + hydrogen atom, [H]	377
C-H	[CH2]S(=O)CC=NC + hydrogen atom, [H]	425